# Enthalpies of isomers (computed, isolated molecules, 298.15 K)

## C14H22N2O4 (±0.013 eV)

{"isomer": "COC(=O)[C@H]1C[C@H]2[C@@H](CCC[C@@H]2/N=N/[C@@H]2CCOC2)O1", "relative_enthalpy_ev": 0.000}
{"isomer": "COC(=O)[C@H]1C[C@@H]2[C@H](/N=N/[C@H]3CCOC3)CCC[C@@H]2O1", "relative_enthalpy_ev": 0.003}

## C9H13O4P (±0.03 eV)

{"isomer": "CC(C)c1cccc(OP(=O)(O)O)c1", "relative_enthalpy_ev": 0.000}
{"isomer": "COP(=O)(OC)Oc1cccc(C)c1", "relative_enthalpy_ev": 1.082}
{"isomer": "COP(=O)(OC)c1ccc(CO)cc1", "relative_enthalpy_ev": 1.955}
{"isomer": "COc1ccc(P(=O)(OC)OC)cc1", "relative_enthalpy_ev": 2.175}